Conformers of C=C/C=C/C(=C)CC=C, computed (gas phase, atoms numbered as in the SMILES, hydrogens last, ±0.1 kcal/mol)

conformer: shape | ΔE (kcal/mol)
- 1: C1-C2-C3-C4 -179°; C3-C4-C5-C6 -178°; C4-C5-C7-C8 172°; C5-C7-C8-C9 117° | 0.00
- 2: C1-C2-C3-C4 180°; C3-C4-C5-C6 -179°; C4-C5-C7-C8 73°; C5-C7-C8-C9 -129° | 0.11
- 3: C1-C2-C3-C4 180°; C3-C4-C5-C6 -177°; C4-C5-C7-C8 75°; C5-C7-C8-C9 123° | 0.39
- 4: C1-C2-C3-C4 -179°; C3-C4-C5-C6 33°; C4-C5-C7-C8 -67°; C5-C7-C8-C9 116° | 2.33
- 5: C1-C2-C3-C4 -179°; C3-C4-C5-C6 -35°; C4-C5-C7-C8 169°; C5-C7-C8-C9 116° | 2.72